Bonds broken and formed, computed (gas phase, 298.15 K, bond dissociation enthalpies in kcal/mol, ±0.5 kcal/mol)

CCCC(C)C(C)(C)C + Br (hydrogen bromide) → CCCC(Br)C(C)(C)C + C (methane): ΔH -3.0 kcal/mol
  broken: C-C in CCCC(C)C(C)(C)C 85.6, Br-H in Br (hydrogen bromide) 87.2
  formed: C-Br in CCCC(Br)C(C)(C)C 71.1, C-H in C (methane) 104.7

CCCC(C)C(N)=O + O (water) → NO (hydroxylamine) + CCCC(C)C=O: ΔH 64.8 kcal/mol
  broken: N-C in CCCC(C)C(N)=O 98.5, O-H in O (water) 118.6
  formed: N-O in NO (hydroxylamine) 63.6, C-H in CCCC(C)C=O 88.7

CCCC(C)C=O + N (ammonia) → NC=O (formamide) + CCCCC (pentane): ΔH -8.9 kcal/mol
  broken: C-C in CCCC(C)C=O 82.0, N-H in N (ammonia) 107.2
  formed: C-N in NC=O (formamide) 99.4, C-H in CCCCC (pentane) 98.7

CCCC(C)CC + O (water) → CCC(C)C(O)CC + [H][H] (hydrogen): ΔH 18.3 kcal/mol
  broken: C-H in CCCC(C)CC 98.4, O-H in O (water) 118.6
  formed: C-O in CCC(C)C(O)CC 94.6, H-H in [H][H] (hydrogen) 104.1

CCCC(C)CO + CCl (chloromethane) → CC(C)CO + CCCCl: ΔH -2.8 kcal/mol
  broken: C-C in CCCC(C)CO 87.4, C-Cl in CCl (chloromethane) 83.6
  formed: C-C in CC(C)CO 88.7, C-Cl in CCCCl 85.1

CCCC(C)N + ClCl (chlorine) → Cl (hydrogen chloride) + CC(N)CCCCl: ΔH -29.4 kcal/mol
  broken: H-C in CCCC(C)N 101.5, Cl-Cl in ClCl (chlorine) 57.8
  formed: H-Cl in Cl (hydrogen chloride) 103.0, C-Cl in CC(N)CCCCl 85.7

CCCC(C)N(C)C + C (methane) → CC (ethane) + CCCC(C)NC: ΔH -2.8 kcal/mol
  broken: C-N in CCCC(C)N(C)C 76.2, C-H in C (methane) 104.7
  formed: C-C in CC (ethane) 90.0, N-H in CCCC(C)NC 93.7

CCCC(C)O + Cl (hydrogen chloride) → CC(O)Cl + CCC (propane): ΔH 3.2 kcal/mol
  broken: C-C in CCCC(C)O 86.0, Cl-H in Cl (hydrogen chloride) 103.0
  formed: C-Cl in CC(O)Cl 84.4, C-H in CCC (propane) 101.4

CCCC(C)ON=O + Br (hydrogen bromide) → CCCC(C)Br + O=NO: ΔH -1.6 kcal/mol
  broken: C-O in CCCC(C)ON=O 61.8, Br-H in Br (hydrogen bromide) 87.2
  formed: C-Br in CCCC(C)Br 71.7, O-H in O=NO 78.9

CCCC(C)S + ClCl (chlorine) → CC(S)CCCl + CCl (chloromethane): ΔH -21.9 kcal/mol
  broken: C-C in CCCC(C)S 89.4, Cl-Cl in ClCl (chlorine) 57.8
  formed: C-Cl in CC(S)CCCl 85.5, C-Cl in CCl (chloromethane) 83.6